## Conformers, computed (isolated molecules, atoms numbered as in the SMILES, hydrogens last, ±0.004 eV)

### O/N=C/[C@@]12CCCC[C@@H]1NCNC2

conformer: shape | ΔE (eV)
- 1: H14-O1-N2-C3 179°; N2-C3-C4-C5 119°; C3 on C4 equatorial; C13 on C4 axial; N10 on C9 equatorial; C3 on C4 axial; C5 on C4 equatorial; C8 on C9 axial | 0.000
- 2: H14-O1-N2-C3 -180°; N2-C3-C4-C5 -126°; C3 on C4 equatorial; C13 on C4 axial; N10 on C9 equatorial; C3 on C4 axial; C5 on C4 equatorial; C8 on C9 axial | 0.004
- 3: H14-O1-N2-C3 -179°; N2-C3-C4-C5 -133° | 0.248
- 4: H14-O1-N2-C3 -180°; N2-C3-C4-C5 10° | 0.271
- 5: H14-O1-N2-C3 178°; N2-C3-C4-C5 162° | 0.299

### O/N=C/[C@@]12CCCC[C@H]1NCNC2

- 1: H14-O1-N2-C3 179°; N2-C3-C4-C5 35°; C3 on C4 axial; C13 on C4 equatorial; N10 on C9 equatorial; C3 on C4 axial; C5 on C4 equatorial; C8 on C9 equatorial | 0.000
- 2: H14-O1-N2-C3 178°; N2-C3-C4-C5 -105°; C3 on C4 axial; C13 on C4 equatorial; N10 on C9 equatorial; C3 on C4 axial; C5 on C4 equatorial; C8 on C9 equatorial | 0.137
- 3: H14-O1-N2-C3 179°; N2-C3-C4-C5 24° | 0.259
- 4: H14-O1-N2-C3 -179°; N2-C3-C4-C5 -118° | 0.313